One bond to hydrogen stretched or pressed: calculated positions (nm) and forces (kJ/mol/nm, ±9); atoms in the order of the SMILES, hydrogens last

molecule                   bond     relaxed length (nm)  length (nm)  force on H, away from its neighbour (kJ/mol/nm)  energy above the relaxed shape (kJ/mol)
FC(F)(F)O/C=C/C=C\C=C/CCl  C12–H20  0.1083               0.1299       -3937                                            52.3

FC(F)(F)O/C=C/C=C\C=C/CCl:

atom x y z Fx Fy Fz
F1 -0.2042 0.4233 0.1937 -7 5 -7
C2 -0.1527 0.3395 0.2838 13 -11 -20
F3 -0.0358 0.3909 0.3221 4 4 8
F4 -0.2331 0.3343 0.3878 -3 -3 11
O5 -0.1395 0.2144 0.2351 6 0 -10
C6 -0.0577 0.2015 0.1243 -27 21 43
C7 -0.0389 0.0811 0.0704 -4 -40 1
C8 0.0458 0.0633 -0.0455 -2 14 8
C9 0.0716 -0.0533 -0.1084 -1 -1 12
C10 0.0192 -0.1826 -0.0692 11 -2 -13
C11 0.0402 -0.2993 -0.1328 106 250 -89
C12 0.1192 -0.3174 -0.2573 1227 2918 -1335
Cl13 0.2659 -0.4162 -0.2244 -74 93 -28
H14 -0.0129 0.2926 0.0873 10 16 -10
H15 -0.0887 -0.0035 0.1157 1 11 -8
H16 0.0923 0.1531 -0.0845 -1 -4 1
H17 0.1374 -0.0494 -0.1941 -23 17 44
H18 -0.0421 -0.1862 0.0199 -4 -2 5
H19 -0.0028 -0.3895 -0.0914 6 -44 -15
H20 0.1606 -0.2056 -0.3090 -1313 -3401 1489
H21 0.0630 -0.3727 -0.3321 76 158 -86